Reaction energies, calculated (gas phase, 298.15 K, from a machine-learned potential, ±0.03 eV)

reaction,heat of reaction (eV)
OCC1CNCCO1 = O=CC1CNCCO1 + [H][H],0.880
OCC1CNCCO1 + ClCl = OCC1OCCNC1Cl + Cl,-1.360
OCN1CCOC(Br)C1 = O=CN1CCOC(Br)C1 + [H][H],0.084
OCN1CCOC(Br)C1 = OCN1C=COCC1 + Br,0.599
OCN1CCOC(C2CC2)C1 + [H][H] = CC(C)C1CN(CO)CCO1,-1.692
OCN1CCOC(C2CC2)C1 = O=CN1CCOC(C2CC2)C1 + [H][H],-0.001